## Bond dissociation enthalpies (calculated, gas phase, 298.15 K, from a machine-learned potential, ±0.02 eV)

### CC(C)COC(=O)NCO

bond: radicals formed, bond dissociation enthalpy (eV)
C-C: [CH3] + C[CH]COC(=O)NCO, 3.898
C-C: C[CH]C + [CH2]OC(=O)NCO, 3.848
C-O: [CH2]C(C)C + [O]C(=O)NCO, 3.978
C-O: CC(C)C[O] + O=[C]NCO, 4.378
C-N: CC(C)CO[C]=O + [NH]CO, 4.457
C-N: CC(C)COC([NH])=O + [CH2]O, 4.268
C-O: [CH2]NC(=O)OCC(C)C + [OH], 4.054
C-H: [CH2]C(C)COC(=O)NCO + [H], 4.421
C-H: C[C](C)COC(=O)NCO + [H], 4.255
C-H: CC(C)[CH]OC(=O)NCO + [H], 4.282
N-H: CC(C)COC(=O)[N]CO + [H], 4.730
C-H: CC(C)COC(=O)N[CH]O + [H], 4.097
O-H: CC(C)COC(=O)NC[O] + [H], 4.663

### C=CCCC(=O)SCOC(F)(F)F

C-C: [CH]=C + [CH2]CC(=O)SCOC(F)(F)F, 4.370
C-C: [CH2]C=C + [CH2]C(=O)SCOC(F)(F)F, 3.061
C-C: [CH2]CC=C + O=[C]SCOC(F)(F)F, 3.631
C-S: C=CCC[C]=O + FC(F)(F)OC[S], 3.230
C-S: C=CCCC(=O)[S] + [CH2]OC(F)(F)F, 3.240
C-O: [CH2]SC(=O)CCC=C + [O]C(F)(F)F, 3.863
C-O: C=CCCC(=O)SC[O] + F[C](F)F, 4.425
C-F: C=CCCC(=O)SCO[C](F)F + [F], 5.548
C-H: [CH]=CCCC(=O)SCOC(F)(F)F + [H], 4.836
C-H: C=[C]CCC(=O)SCOC(F)(F)F + [H], 4.689
C-H: C=C[CH]CC(=O)SCOC(F)(F)F + [H], 3.728
C-H: C=CC[CH]C(=O)SCOC(F)(F)F + [H], 4.025
C-H: C=CCCC(=O)S[CH]OC(F)(F)F + [H], 4.213

### CC(=O)COC(=O)c1cccc(Br)c1

C-C: [CH3] + O=[C]COC(=O)c1cccc(Br)c1, 3.714
C-C: C[C]=O + [CH2]OC(=O)c1cccc(Br)c1, 3.531
C-O: [CH2]C(C)=O + [O]C(=O)c1cccc(Br)c1, 3.580
C-O: CC(=O)C[O] + O=[C]c1cccc(Br)c1, 4.324
C-C: CC(=O)CO[C]=O + Brc1c[c]ccc1, 4.710
C-Br: CC(=O)COC(=O)c1c[c]ccc1 + [Br], 3.551
C-H: [CH2]C(=O)COC(=O)c1cccc(Br)c1 + [H], 4.188
C-H: CC(=O)[CH]OC(=O)c1cccc(Br)c1 + [H], 3.918
C-H: CC(=O)COC(=O)c1[c]ccc(Br)c1 + [H], 4.967
C-H: CC(=O)COC(=O)c1c[c]cc(Br)c1 + [H], 4.907
C-H: CC(=O)COC(=O)c1cc[c]c(Br)c1 + [H], 4.950
C-H: CC(=O)COC(=O)c1[c]c(Br)ccc1 + [H], 4.991

### COC(=O)CN=CCC1CC1

C-O: [CH3] + [O]C(=O)CN=CCC1CC1, 3.804
C-O: C[O] + O=[C]CN=CCC1CC1, 4.324
C-C: CO[C]=O + [CH2]N=CCC1CC1, 3.465
C-N: [CH2]C(=O)OC + [N]=CCC1CC1, 2.987
C-C: [CH]=NCC(=O)OC + [CH2]C1CC1, 3.823
C-C: [CH2]C=NCC(=O)OC + [CH]1CC1, 3.807
C-H: [CH2]OC(=O)CN=CCC1CC1 + [H], 4.316
C-H: COC(=O)[CH]N=CCC1CC1 + [H], 3.673
C-H: COC(=O)CN=[C]CC1CC1 + [H], 4.220
C-H: COC(=O)CN=C[CH]C1CC1 + [H], 3.692
C-H: COC(=O)CN=CC[C]1CC1 + [H], 4.608
C-H: COC(=O)CN=CCC1[CH]C1 + [H], 4.722

### COC(=O)C1CCN(CO)C(=O)C1

C-O: [CH3] + [O]C(=O)C1CCN(CO)C(=O)C1, 3.841
C-O: C[O] + O=[C]C1CCN(CO)C(=O)C1, 4.373
C-C: CO[C]=O + O=C1C[CH]CCN1CO, 3.992
C-N: COC(=O)C1CC[N]C(=O)C1 + [CH2]O, 4.153
C-O: [CH2]N1CCC(C(=O)OC)CC1=O + [OH], 4.040
C-H: [CH2]OC(=O)C1CCN(CO)C(=O)C1 + [H], 4.320
C-H: COC(=O)[C]1CCN(CO)C(=O)C1 + [H], 3.951
C-H: COC(=O)C1[CH]CN(CO)C(=O)C1 + [H], 4.368
C-H: COC(=O)C1C[CH]N(CO)C(=O)C1 + [H], 3.968
C-H: COC(=O)C1CCN([CH]O)C(=O)C1 + [H], 4.015
O-H: COC(=O)C1CCN(C[O])C(=O)C1 + [H], 4.656
C-H: COC(=O)C1[CH]C(=O)N(CO)CC1 + [H], 4.095

### C#CCCCCOC(C)=O

C-C: [C]#C + [CH2]CCCOC(C)=O, 5.442
C-C: C#C[CH2] + [CH2]CCOC(C)=O, 3.429
C-C: C#CC[CH2] + [CH2]COC(C)=O, 3.969
C-C: C#CCC[CH2] + [CH2]OC(C)=O, 3.895
C-O: C#CCCC[CH2] + CC([O])=O, 3.879
C-O: C#CCCCC[O] + C[C]=O, 4.332
C-C: C#CCCCCO[C]=O + [CH3], 4.082
C-H: [C]#CCCCCOC(C)=O + [H], 5.778
C-H: C#C[CH]CCCOC(C)=O + [H], 3.868
C-H: C#CC[CH]CCOC(C)=O + [H], 4.304
C-H: C#CCC[CH]COC(C)=O + [H], 4.314
C-H: C#CCCC[CH]OC(C)=O + [H], 4.251
C-H: C#CCCCCOC([CH2])=O + [H], 4.274

### C=CC(Cl)CC(C=C)c1ccc(C(F)(F)F)cc1

C-C: [CH]=C + C=CC(C[CH]Cl)c1ccc(C(F)(F)F)cc1, 4.293
C-Cl: C=C[CH]CC(C=C)c1ccc(C(F)(F)F)cc1 + [Cl], 3.100
C-C: C=C[CH]Cl + [CH2]C(C=C)c1ccc(C(F)(F)F)cc1, 3.312
C-C: [CH2]C(Cl)C=C + C=C[CH]c1ccc(C(F)(F)F)cc1, 2.956
C-C: C=CC(Cl)C[CH]c1ccc(C(F)(F)F)cc1 + [CH]=C, 3.855
C-C: C=C[CH]CC(Cl)C=C + FC(F)(F)c1cc[c]cc1, 3.862
C-C: C=CC(Cl)CC(C=C)c1cc[c]cc1 + F[C](F)F, 4.808
C-F: C=CC(Cl)CC(C=C)c1ccc([C](F)F)cc1 + [F], 5.177
C-H: [CH]=CC(Cl)CC(C=C)c1ccc(C(F)(F)F)cc1 + [H], 4.860
C-H: C=[C]C(Cl)CC(C=C)c1ccc(C(F)(F)F)cc1 + [H], 4.696
C-H: C=C[C](Cl)CC(C=C)c1ccc(C(F)(F)F)cc1 + [H], 3.587
C-H: C=CC(Cl)[CH]C(C=C)c1ccc(C(F)(F)F)cc1 + [H], 4.303
C-H: C=C[C](CC(Cl)C=C)c1ccc(C(F)(F)F)cc1 + [H], 3.487
C-H: C=[C]C(CC(Cl)C=C)c1ccc(C(F)(F)F)cc1 + [H], 4.696
C-H: [CH]=CC(CC(Cl)C=C)c1ccc(C(F)(F)F)cc1 + [H], 4.832
C-H: C=CC(Cl)CC(C=C)c1[c]cc(C(F)(F)F)cc1 + [H], 4.903
C-H: C=CC(Cl)CC(C=C)c1c[c]c(C(F)(F)F)cc1 + [H], 4.948

### CCC=Cc1cccc(Cc2ccccc2)c1

C-C: [CH3] + [CH2]C=Cc1cccc(Cc2ccccc2)c1, 3.051
C-C: [CH2]C + [CH]=Cc1cccc(Cc2ccccc2)c1, 4.357
C-C: [CH]=CCC + [c]1cccc(Cc2ccccc2)c1, 5.067
C-C: CCC=Cc1c[c]ccc1 + [CH2]c1ccccc1, 3.926
C-C: [CH2]c1cccc(C=CCC)c1 + [c]1ccccc1, 3.924
C-H: [CH2]CC=Cc1cccc(Cc2ccccc2)c1 + [H], 4.404
C-H: C[CH]C=Cc1cccc(Cc2ccccc2)c1 + [H], 3.462
C-H: CC[C]=Cc1cccc(Cc2ccccc2)c1 + [H], 4.680
C-H: CCC=[C]c1cccc(Cc2ccccc2)c1 + [H], 4.499
C-H: CCC=Cc1[c]ccc(Cc2ccccc2)c1 + [H], 4.864
C-H: CCC=Cc1c[c]cc(Cc2ccccc2)c1 + [H], 4.873
C-H: CCC=Cc1cc[c]c(Cc2ccccc2)c1 + [H], 4.898
C-H: CCC=Cc1cccc([CH]c2ccccc2)c1 + [H], 3.608
C-H: CCC=Cc1cccc(Cc2[c]cccc2)c1 + [H], 4.879
C-H: CCC=Cc1cccc(Cc2c[c]ccc2)c1 + [H], 4.875
C-H: CCC=Cc1cccc(Cc2cc[c]cc2)c1 + [H], 4.890
C-H: CCC=Cc1[c]c(Cc2ccccc2)ccc1 + [H], 4.839